# Geometry and vibrations (calculated, gas phase, Å, at the energy minimum)

## COc1ccc(C/N=C\[S@](C)=O)cc1, C10H13NO2S

Vibrational wavenumbers, cm⁻¹: 27, 50, 68, 99, 115, 140, 167, 213, 231, 238, 268, 294, 333, 350, 391, 414, 426, 483, 501, 525, 594, 645, 681, 722, 757, 790, 826, 834, 846, 887, 945, 955, 973, 978, 985, 1014, 1032, 1081, 1104, 1130, 1183, 1197, 1214, 1230, 1246, 1289, 1298, 1328, 1338, 1344, 1369, 1450, 1455, 1470, 1480, 1506, 1507, 1517, 1555, 1628, 1664, 1681, 3023, 3039, 3042, 3085, 3092, 3097, 3150, 3156, 3161, 3178, 3184, 3207, 3220
Zero-point energy: 5.870 eV
Entropy at 298.15 K (vibrations below 60 cm^-1 counted as 60): 498.4 J/(mol K)
Rotational constants (GHz): 1.143, 0.355, 0.309

27
COc1ccc(C/N=C\[S@](C)=O)cc1 C10H13NO2S
H -2.708 3.080 0.172
H 0.712 -0.149 2.149
C 1.762 -3.586 -1.078
C 0.436 2.366 1.158
C 0.887 -0.109 1.082
H -2.960 -0.865 0.306
H 0.938 2.062 -1.501
C 0.796 1.105 0.418
C 1.180 -1.293 0.401
H 1.453 -0.031 -2.724
H 1.988 -4.316 -1.846
C 1.009 1.125 -0.965
H 2.566 -3.571 -0.340
N -0.688 3.073 0.525
H 0.189 2.120 2.193
H 0.824 -3.852 -0.587
C -2.521 0.081 -0.003
C -1.843 2.574 0.603
H 1.276 3.058 1.168
O -3.760 1.389 1.930
H -1.535 -0.076 -0.438
H 1.241 -2.219 0.951
C 1.291 -0.038 -1.656
C 1.377 -1.257 -0.975
O 1.655 -2.341 -1.742
S -2.378 1.075 1.493
H -3.188 0.594 -0.693

## C=C[C@H](CF)OC(=O)CC=O, C7H9FO3

Vibrational wavenumbers, cm⁻¹: 34, 48, 59, 77, 108, 126, 163, 197, 222, 320, 339, 388, 476, 527, 542, 620, 694, 736, 856, 866, 903, 954, 963, 1005, 1010, 1039, 1074, 1098, 1153, 1186, 1196, 1282, 1293, 1304, 1323, 1342, 1375, 1420, 1434, 1454, 1468, 1507, 1698, 1784, 1811, 2949, 3064, 3065, 3099, 3121, 3128, 3151, 3168, 3246
Zero-point energy: 4.182 eV
Entropy at 298.15 K (vibrations below 60 cm^-1 counted as 60): 459.6 J/(mol K)
Rotational constants (GHz): 1.441, 0.740, 0.618

20
C=C[C@H](CF)OC(=O)CC=O C7H9FO3
H 0.551 3.103 -0.918
O -1.967 -1.959 0.792
O 0.005 -0.155 -0.748
H -0.005 1.881 3.110
H -0.383 -2.388 -1.814
O 1.428 -1.303 0.574
C -0.150 1.418 1.064
H -1.232 1.469 1.035
C -0.193 -2.486 -0.744
C 0.528 1.083 -0.227
H 1.590 1.544 2.238
C 0.524 -1.273 -0.217
C -1.521 -2.691 -0.053
H 1.602 0.980 -0.084
H -0.822 2.136 -1.525
H -2.077 -3.585 -0.382
C 0.513 1.631 2.196
H 0.424 -3.369 -0.585
C 0.240 2.123 -1.279
F 0.945 1.841 -2.434

## C=CO[C@H](C=C)/C=C/C(=O)OC, C9H12O3

Vibrational wavenumbers, cm⁻¹: 34, 55, 75, 96, 100, 136, 154, 174, 207, 227, 234, 288, 332, 385, 422, 477, 586, 604, 689, 708, 729, 768, 837, 866, 913, 939, 948, 990, 996, 1004, 1012, 1023, 1056, 1109, 1166, 1186, 1206, 1228, 1238, 1296, 1307, 1319, 1343, 1356, 1370, 1448, 1457, 1478, 1496, 1508, 1680, 1690, 1716, 1780, 3009, 3065, 3142, 3146, 3170, 3178, 3180, 3184, 3208, 3230, 3240, 3280
Zero-point energy: 5.299 eV
Entropy at 298.15 K (vibrations below 60 cm^-1 counted as 60): 483.4 J/(mol K)
Rotational constants (GHz): 2.003, 0.389, 0.338

24
C=CO[C@H](C=C)/C=C/C(=O)OC C9H12O3
O 3.363 -0.936 -0.965
O -1.096 0.935 -1.018
H 0.179 -1.102 1.313
H -2.944 -0.080 2.288
C 2.415 -1.138 -0.034
H -2.046 1.874 -2.505
C 4.593 -1.620 -0.710
H 5.026 -1.282 0.229
C 1.181 -0.399 -0.376
C 0.117 -0.491 0.420
O 2.576 -1.835 0.938
H -1.978 -0.546 0.117
C -3.502 1.190 -1.138
C -1.187 0.209 0.198
H -2.499 1.482 3.167
C -1.480 1.117 1.361
H -4.308 1.581 -1.738
H 5.242 -1.375 -1.542
H -0.889 2.025 1.396
H -3.750 0.705 -0.209
C -2.257 1.356 -1.581
H 4.424 -2.692 -0.654
H 1.176 0.194 -1.277
C -2.353 0.827 2.322

## N[C@H]1CC(=O)N1, C3H6N2O

Vibrational wavenumbers, cm⁻¹: 94, 296, 359, 398, 478, 519, 560, 731, 824, 836, 932, 960, 1007, 1085, 1139, 1199, 1214, 1274, 1286, 1385, 1442, 1470, 1668, 1857, 3092, 3100, 3166, 3512, 3604, 3612
Zero-point energy: 2.672 eV
Entropy at 298.15 K (vibrations below 60 cm^-1 counted as 60): 316.5 J/(mol K)
Rotational constants (GHz): 10.119, 2.580, 2.264

12
N[C@H]1CC(=O)N1 C3H6N2O
N -0.917 1.142 -0.980
H -0.464 1.910 -0.503
H -1.916 1.268 -0.899
C 0.876 -0.596 1.085
C 1.029 -0.355 -0.421
H 1.381 -1.218 -0.978
H 1.615 0.524 -0.680
H -1.182 -0.429 1.714
O 1.591 -0.959 1.980
C -0.496 -0.112 -0.436
H -1.060 -0.908 -0.917
N -0.456 -0.266 1.035

## CP(C)c1nccnc1CCCc1c[nH]nn1, C11H16N5P

Vibrational wavenumbers, cm⁻¹: 23, 33, 49, 63, 79, 96, 118, 171, 184, 210, 217, 229, 250, 275, 298, 324, 353, 408, 423, 455, 491, 540, 573, 597, 643, 668, 692, 697, 728, 734, 795, 804, 834, 837, 862, 874, 894, 895, 920, 976, 978, 986, 988, 1030, 1034, 1062, 1070, 1084, 1115, 1129, 1148, 1187, 1228, 1239, 1264, 1268, 1289, 1303, 1309, 1325, 1351, 1372, 1378, 1391, 1417, 1462, 1468, 1471, 1475, 1480, 1486, 1488, 1496, 1502, 1567, 1594, 1603, 3030, 3033, 3042, 3048, 3052, 3088, 3095, 3108, 3122, 3123, 3127, 3144, 3164, 3182, 3288, 3668
Zero-point energy: 7.294 eV
Entropy at 298.15 K (vibrations below 60 cm^-1 counted as 60): 547.4 J/(mol K)
Rotational constants (GHz): 0.567, 0.398, 0.381

33
CP(C)c1nccnc1CCCc1c[nH]nn1 C11H16N5P
H 1.357 -1.415 -1.390
N -0.981 1.712 0.477
C -0.791 -1.399 -1.658
H 2.443 1.249 0.017
H -2.262 2.007 2.071
P 0.705 1.444 -1.667
H 1.308 -3.559 0.058
H -1.594 -2.132 -1.738
C -1.964 1.321 1.288
C 1.926 2.079 -0.458
H 0.686 -2.875 -2.086
H 0.627 3.616 -2.721
N 0.930 -0.618 2.939
C 0.164 -1.542 2.319
H -0.413 -3.268 0.258
N -2.227 -0.764 0.176
C -2.593 0.097 1.125
H -0.676 -0.909 -2.625
C 0.852 -1.830 1.167
H 1.441 2.692 0.301
C 0.522 -2.114 -1.322
N 1.987 -1.072 1.158
N 2.030 -0.337 2.233
C 0.543 -2.781 0.057
H -0.960 2.845 -2.762
C -1.223 -0.393 -0.628
H 2.655 2.680 -1.003
H -3.411 -0.200 1.770
H -0.769 -1.895 2.717
C -0.607 0.868 -0.489
C -0.088 3.034 -2.138
H -0.386 3.598 -1.255
H 0.771 -0.141 3.808

## COC(=O)c1ccc([Si](C)(C)C)cc1Br, C11H15BrO2Si

Vibrational wavenumbers, cm⁻¹: 12, 28, 48, 76, 94, 109, 150, 154, 159, 166, 173, 176, 182, 187, 206, 224, 240, 297, 320, 338, 360, 428, 467, 506, 574, 636, 671, 677, 702, 704, 715, 762, 771, 774, 792, 845, 858, 867, 867, 882, 909, 990, 1002, 1066, 1133, 1160, 1177, 1184, 1226, 1280, 1290, 1290, 1294, 1298, 1335, 1393, 1457, 1459, 1460, 1469, 1471, 1477, 1478, 1496, 1506, 1514, 1574, 1634, 1775, 3028, 3028, 3029, 3067, 3110, 3111, 3112, 3114, 3115, 3116, 3150, 3175, 3182, 3182, 3204
Zero-point energy: 6.368 eV
Entropy at 298.15 K (vibrations below 60 cm^-1 counted as 60): 580.4 J/(mol K)
Rotational constants (GHz): 0.714, 0.221, 0.182

30
COC(=O)c1ccc([Si](C)(C)C)cc1Br C11H15BrO2Si
C -1.768 -0.092 3.228
H 4.340 2.210 -3.885
H -3.555 -1.427 0.832
Br 2.941 1.972 0.203
C 1.374 1.886 -2.719
H 1.188 0.300 1.696
H 3.106 3.501 -3.824
H -1.987 -0.714 -1.013
C 0.798 1.145 -1.559
H -2.215 -0.611 4.077
Si -1.305 -1.293 1.877
H -0.869 0.609 -2.768
C 1.360 1.054 -0.284
C 0.724 0.331 0.718
H -0.521 -3.097 3.375
C 3.281 2.434 -3.932
O 0.702 2.518 -3.496
C -0.484 -0.333 0.484
O 2.693 1.724 -2.836
H 0.824 -2.072 2.883
C -2.828 -2.144 1.215
C -0.424 0.510 -1.787
H 0.181 -3.273 1.765
C -1.048 -0.225 -0.791
H -2.581 -2.839 0.412
C -0.092 -2.550 2.534
H -2.486 0.645 2.866
H -0.892 0.448 3.591
H -3.313 -2.714 2.009
H 2.854 2.096 -4.872